# Proton affinities, computed (isolated molecules, 298.15 K, from a machine-learned potential, ±2 kJ/mol)

## CS(=O)(=O)c1c[nH]c(CN)n1

ion formed: atom, proton affinity (kJ/mol)
CS(=O)(=O)c1c[nH]c(CN)[nH+]1: N, 934.8
CS(=O)(=O)c1c[nH]c(C[NH3+])n1: N, 894.3
CS(=O)(=[OH+])c1c[nH]c(CN)n1: O, 866.0

## O=C(CC(F)(F)F)c1cccc(C(F)(F)F)c1

[OH+]=C(CC(F)(F)F)c1cccc(C(F)(F)F)c1: O, 807.4

## C=CCC(=O)C=CCSC

C=CCC(=[OH+])C=CCSC: O, 885.1
C=CCC(=O)C=CC[SH+]C: S, 869.6